# Bonds broken and formed (calculated, isolated molecules, 298.15 K, bond dissociation enthalpies in kJ/mol, from a machine-learned potential, ±2 kJ/mol)

CN(C)C(N)C(=O)NCS(C)(=O)=O + hydrogen, [H][H] → CS(=O)(=O)CN + CN(C)C(N)C=O: ΔH 55.0 kJ/mol
  broken: N-C in CN(C)C(N)C(=O)NCS(C)(=O)=O 424.0, H-H in hydrogen, [H][H] 435.4
  formed: N-H in CS(=O)(=O)CN 427.3, C-H in CN(C)C(N)C=O 377.1